Geometry and vibrations, calculated (gas phase, Å, at the energy minimum)

CC(=O)C[C@@](N)(O)Cc1ccc(C)cc1, C12H17NO2

Frequencies (harmonic, cm-1): 27, 32, 52, 66, 85, 122, 150, 177, 191, 256, 289, 318, 329, 340, 348, 386, 398, 416, 467, 483, 494, 523, 573, 603, 634, 651, 722, 774, 800, 831, 841, 858, 860, 874, 905, 933, 966, 984, 989, 1006, 1015, 1042, 1064, 1070, 1106, 1128, 1138, 1194, 1205, 1215, 1235, 1239, 1248, 1320, 1342, 1355, 1363, 1373, 1400, 1417, 1437, 1445, 1456, 1472, 1484, 1486, 1496, 1503, 1555, 1620, 1665, 1670, 1756, 3030, 3038, 3040, 3048, 3104, 3105, 3112, 3112, 3126, 3161, 3163, 3168, 3178, 3201, 3488, 3570, 3725
Zero-point energy: 171.0 kcal/mol
Entropy at 298.15 K (vibrations below 60 cm^-1 counted as 60): 520.6 J/(mol K)
Rotational constants (GHz): 0.977, 0.409, 0.336

32
CC(=O)C[C@@](N)(O)Cc1ccc(C)cc1
C 2.264 -1.365 0.252
H -3.593 0.143 -0.767
O -2.495 1.840 -0.759
H 4.590 1.081 -0.213
H -1.630 -0.353 -1.860
H 0.068 2.496 0.702
N -2.120 -2.022 0.974
C 0.172 -0.790 -0.821
H -2.750 -1.917 1.760
C 4.341 0.043 -0.001
H -1.170 2.874 1.889
H -1.179 3.707 0.308
C -0.981 2.771 0.821
C 2.889 -0.232 -0.276
C -2.208 -0.852 0.140
C 0.796 0.337 -1.352
H -0.827 0.199 1.429
H -1.454 -2.050 -1.456
H 2.595 1.496 -1.509
C 2.134 0.613 -1.083
H 2.832 -2.037 0.884
C -1.811 0.356 0.988
H 0.462 -2.513 0.422
O -3.553 -0.707 -0.308
C 0.931 -1.642 -0.015
C -1.828 1.673 0.246
C -1.289 -1.037 -1.084
H -2.455 -2.819 0.444
H -2.526 0.447 1.812
H 4.590 -0.163 1.039
H 4.980 -0.586 -0.622
H 0.227 1.009 -1.984

CC(=O)C[C@@](N)(O)S(C)(=O)=O, C5H11NO4S

Frequencies (harmonic, cm-1): 45, 74, 103, 166, 173, 214, 224, 231, 254, 291, 305, 313, 346, 371, 392, 478, 508, 526, 529, 620, 657, 681, 776, 834, 874, 906, 944, 974, 986, 1001, 1075, 1078, 1159, 1174, 1224, 1233, 1334, 1342, 1350, 1382, 1410, 1445, 1455, 1471, 1474, 1477, 1484, 1660, 1748, 3044, 3053, 3067, 3118, 3128, 3169, 3171, 3193, 3506, 3590, 3645
Zero-point energy: 109.3 kcal/mol
Entropy at 298.15 K (vibrations below 60 cm^-1 counted as 60): 455.2 J/(mol K)
Rotational constants (GHz): 1.398, 0.855, 0.758

22
CC(=O)C[C@@](N)(O)S(C)(=O)=O
O 1.530 0.427 1.286
H 1.491 -2.337 -1.164
H -0.723 2.165 2.622
N -0.636 0.881 -2.308
O 1.390 0.328 -1.436
H -1.353 1.384 0.191
S -0.588 -1.322 -0.717
O -1.412 -1.205 0.464
O -1.152 -1.873 -1.920
C 0.827 -2.300 -0.307
H 1.853 0.310 -0.583
C -0.277 1.330 0.037
C 0.037 0.420 -1.144
H 0.419 -3.285 -0.091
C 0.414 0.918 1.318
H -1.163 0.461 2.626
H 1.320 -1.885 0.567
H -0.435 0.257 -3.081
H 0.082 2.326 -0.235
C -0.320 1.152 2.598
H -1.639 0.869 -2.171
H 0.335 0.981 3.447

CC(=O)C[C@@](N)(O)c1ccc(C)cc1, C11H15NO2

Frequencies (harmonic, cm-1): 25, 37, 58, 61, 92, 118, 157, 213, 223, 289, 322, 334, 358, 373, 384, 416, 466, 482, 504, 535, 564, 578, 625, 649, 733, 760, 817, 825, 840, 860, 863, 896, 944, 976, 982, 995, 1006, 1015, 1041, 1064, 1108, 1134, 1153, 1196, 1200, 1228, 1244, 1265, 1270, 1323, 1337, 1364, 1402, 1417, 1434, 1436, 1466, 1472, 1485, 1497, 1501, 1555, 1622, 1660, 1668, 1756, 3038, 3042, 3047, 3094, 3104, 3117, 3127, 3166, 3170, 3171, 3198, 3218, 3500, 3586, 3762
Zero-point energy: 153.0 kcal/mol
Entropy at 298.15 K (vibrations below 60 cm^-1 counted as 60): 502.7 J/(mol K)
Rotational constants (GHz): 1.729, 0.331, 0.321

29
CC(=O)C[C@@](N)(O)c1ccc(C)cc1
C 2.199 0.827 -2.351
N 2.236 0.428 0.614
C -0.173 0.228 0.642
C -1.225 -1.648 1.744
C -0.114 -1.074 1.137
C -2.470 0.357 1.373
H 1.145 -0.811 -1.484
H 1.516 -0.004 -4.202
O 2.864 1.787 -2.006
H -3.388 0.925 1.462
H 1.571 2.581 -0.619
H -4.539 -1.139 2.180
C 2.451 0.129 -3.658
C 1.024 0.825 -0.071
C -1.364 0.939 0.763
C -2.420 -0.942 1.874
H 0.137 0.525 -2.008
H 3.160 0.693 -4.254
H 3.032 0.885 0.187
O 0.828 2.233 -0.112
H -3.575 -1.366 3.634
H -1.417 1.949 0.386
H 2.187 0.739 1.576
C -3.608 -1.555 2.560
H 0.808 -1.631 1.052
H -1.160 -2.660 2.124
H 2.850 -0.866 -3.456
H -3.631 -2.634 2.416
C 1.075 0.278 -1.504

CC(=O)CC[C@@](N)(O)C#N, C6H10N2O2

Frequencies (harmonic, cm-1): 6, 47, 95, 132, 158, 188, 230, 262, 278, 338, 404, 446, 461, 484, 500, 597, 607, 634, 716, 772, 841, 875, 925, 972, 1022, 1040, 1078, 1119, 1164, 1204, 1234, 1260, 1353, 1379, 1393, 1412, 1440, 1456, 1474, 1481, 1487, 1649, 1764, 2279, 3038, 3048, 3062, 3079, 3117, 3119, 3169, 3505, 3598, 3720
Zero-point energy: 101.7 kcal/mol
Entropy at 298.15 K (vibrations below 60 cm^-1 counted as 60): 434.8 J/(mol K)
Rotational constants (GHz): 2.281, 0.854, 0.745

20
CC(=O)CC[C@@](N)(O)C#N
O 1.595 -0.109 -0.985
H -0.415 -1.703 1.168
H -0.163 0.932 1.198
N 2.508 -0.289 2.216
H -1.100 3.104 0.083
H 1.468 -3.043 0.312
C 1.977 -0.583 1.231
H 0.877 -0.100 -1.633
C 1.249 -1.033 0.006
N 1.651 -2.359 -0.412
H -0.738 -1.504 -0.554
H -1.757 0.237 1.167
C -0.836 0.325 0.586
H 2.644 -2.365 -0.606
H -2.690 2.370 0.189
H -2.070 2.908 -1.395
C -0.251 -1.050 0.310
C -1.179 1.114 -0.661
C -1.807 2.462 -0.442
O -0.964 0.685 -1.777

CC(=O)CC[C@@](N)(O)C=O, C6H11NO3

Frequencies (harmonic, cm-1): 20, 41, 93, 109, 137, 236, 254, 288, 304, 338, 366, 427, 444, 461, 494, 560, 621, 626, 772, 808, 837, 854, 914, 971, 986, 1000, 1046, 1098, 1152, 1177, 1206, 1240, 1274, 1287, 1372, 1385, 1392, 1414, 1450, 1463, 1474, 1479, 1486, 1668, 1768, 1771, 3036, 3045, 3050, 3053, 3088, 3113, 3116, 3167, 3503, 3590, 3689
Zero-point energy: 108.7 kcal/mol
Entropy at 298.15 K (vibrations below 60 cm^-1 counted as 60): 435.5 J/(mol K)
Rotational constants (GHz): 2.132, 0.940, 0.833

21
CC(=O)CC[C@@](N)(O)C=O
C -0.348 -0.196 1.234
O -1.870 0.837 -0.283
N 2.470 1.160 -0.902
C -2.739 -1.048 0.880
H -2.428 -2.033 0.529
H 0.381 1.740 0.621
H -0.033 -1.240 1.180
O 1.702 -1.080 -0.556
C 1.355 0.285 -0.617
H -3.680 -0.776 0.413
O 0.109 -0.432 -2.522
C -1.675 -0.046 0.526
H -0.537 0.007 2.292
C 0.394 0.486 -1.789
C 0.747 0.719 0.717
H 1.314 -1.486 -1.344
H 1.566 0.727 1.440
H 0.039 1.509 -1.954
H -2.857 -1.114 1.962
H 2.979 0.819 -1.707
H 3.111 1.162 -0.120

CC(=O)CC[C@@](N)(O)P(C)C, C7H16NO2P

Frequencies (harmonic, cm-1): 35, 62, 81, 128, 149, 172, 189, 194, 203, 224, 248, 269, 302, 324, 336, 366, 422, 448, 463, 527, 575, 614, 647, 694, 733, 765, 811, 832, 872, 893, 906, 926, 954, 967, 999, 1046, 1069, 1109, 1150, 1202, 1229, 1279, 1305, 1316, 1326, 1371, 1390, 1418, 1428, 1452, 1464, 1474, 1474, 1479, 1483, 1487, 1490, 1666, 1766, 3021, 3030, 3032, 3037, 3045, 3072, 3095, 3116, 3118, 3119, 3128, 3136, 3166, 3473, 3560, 3666
Zero-point energy: 144.4 kcal/mol
Entropy at 298.15 K (vibrations below 60 cm^-1 counted as 60): 488.8 J/(mol K)
Rotational constants (GHz): 1.383, 0.663, 0.607

27
CC(=O)CC[C@@](N)(O)P(C)C
C -0.950 0.408 -3.431
H -0.332 2.423 -1.555
H 1.127 -2.085 2.517
H -1.822 0.069 -3.981
C -0.490 1.426 0.340
H 3.150 -1.052 0.474
H -0.173 -0.357 -3.478
H -0.545 1.316 -3.875
C 0.738 -2.438 1.562
O -2.335 0.191 -1.517
H 1.358 -3.265 1.219
H -2.137 -0.392 0.211
H -0.273 -0.471 3.011
H 0.699 1.031 -1.441
N -0.093 0.359 2.459
C -0.454 0.084 1.088
H 2.523 0.522 -0.002
H 2.390 0.006 1.691
H -0.722 1.070 2.819
H -1.447 1.895 0.582
C -0.294 1.398 -1.172
P 0.740 -1.127 0.280
C -1.299 0.621 -1.985
C 2.354 -0.330 0.656
O -1.731 -0.551 1.076
H -0.280 -2.802 1.688
H 0.297 2.052 0.761